**Conformers of O=C(Oc1ccc(Cl)cc1)[C@@H]1CCC[C@H]1Br (calculated, gas phase, atoms numbered as in the SMILES, hydrogens last, from a machine-learned potential, ±0.004 eV)**

conformer	shape	relative energy (eV)
1	O1-C2-O3-C4 -2°; C2-O3-C4-C5 -64°; O1-C2-C11-C12 100°	0.000
2	O1-C2-O3-C4 -1°; C2-O3-C4-C5 -124°; O1-C2-C11-C12 102°	0.001
3	O1-C2-O3-C4 -1°; C2-O3-C4-C5 -62°; O1-C2-C11-C12 99°	0.002
4	O1-C2-O3-C4 -1°; C2-O3-C4-C5 118°; O1-C2-C11-C12 6°	0.007
5	O1-C2-O3-C4 3°; C2-O3-C4-C5 63°; O1-C2-C11-C12 16°	0.008